# Bonds broken and formed, computed (isolated molecules, 298.15 K, bond dissociation enthalpies in kcal/mol, from a machine-learned potential, ±0.5 kcal/mol)

CCOC1CCCC1C + N -> CN + COC1CCCC1C; broken C-C in CCOC1CCCC1C 86.6, N-H in N 107.2; formed C-N in CN 84.2, C-H in COC1CCCC1C 95.4; ΔH 193.8 - 179.6 = 14.2 kcal/mol